Electron affinities of radicals, calculated (gas phase, 298.15 K, ±2 kJ/mol)

| radical | anion | electron affinity (kJ/mol) |
| --- | --- | --- |
| [CH2]C(=O)NCC(OC(C)=O)C(C)(C)C | [CH2-]C(=O)NCC(OC(C)=O)C(C)(C)C | 169.2 |
| [CH2]C(=O)NCC(CO)OC(C)=O | [CH2-]C(=O)NCC(CO)OC(C)=O | 181.7 |
| CC(=O)O[C](C#N)CCCl | CC(=O)O[C-](C#N)CCCl | 203.0 |
| CC(=O)O[C](C#N)CC(F)F | CC(=O)O[C-](C#N)CC(F)F | 207.6 |
| [CH2]C(=O)OC(Br)CC1CCC1 | [CH2-]C(=O)OC(Br)CC1CCC1 | 228.3 |
| [CH2]C(=O)OC(CNC(C)=O)C(C)(C)C | [CH2-]C(=O)OC(CNC(C)=O)C(C)(C)C | 235.3 |
| [CH2]C(=O)OC(CO)CNC(C)=O | [CH2-]C(=O)OC(CO)CNC(C)=O | 237.1 |
| [CH2]C(=O)OC(Br)COc1ccccc1 | [CH2-]C(=O)OC(Br)COc1ccccc1 | 237.8 |
| [CH2]C(=O)OC(C#N)CCCl | [CH2-]C(=O)OC(C#N)CCCl | 242.8 |
| [CH2]C(=O)OC(C#N)CC(F)F | [CH2-]C(=O)OC(C#N)CC(F)F | 252.1 |
| CC(=O)[N]CC(OC(C)=O)C(C)(C)C | CC(=O)[N-]CC(OC(C)=O)C(C)(C)C | 285.3 |
| CC(=O)[N]CC(CO)OC(C)=O | CC(=O)[N-]CC(CO)OC(C)=O | 294.5 |